## Computed acidities (isolated molecules, 298.15 K, machine-learned potential, ±0.5 kcal/mol)

### CN(C[N+](=O)[O-])C(=O)CBr

ion formed,atom,deprotonation enthalpy (kcal/mol)
CN([CH-][N+](=O)[O-])C(=O)CBr,C,340.1
CN(C[N+](=O)[O-])C(=O)[CH-]Br,C,352.4

### CN(C[N+](=O)[O-])C(=O)CC#N

ion formed,atom,deprotonation enthalpy (kcal/mol)
CN(C[N+](=O)[O-])C(=O)[CH-]C#N,C,333.7
CN([CH-][N+](=O)[O-])C(=O)CC#N,C,334.3